# Conformers, computed (isolated molecules, atoms numbered as in the SMILES, hydrogens last, ±0.004 eV)

## C=CC/C=C\P

conformer: shape | energy above the lowest (eV)
1: C1-C2-C3-C4 -9°; C2-C3-C4-C5 98°; C4-C5-P6-H14 -149° | 0.000
2: C1-C2-C3-C4 118°; C2-C3-C4-C5 109°; C4-C5-P6-H14 -56° | 0.008
3: C1-C2-C3-C4 116°; C2-C3-C4-C5 117°; C4-C5-P6-H14 59° | 0.014
4: C1-C2-C3-C4 -122°; C2-C3-C4-C5 96°; C4-C5-P6-H14 -61° | 0.015
5: C1-C2-C3-C4 -10°; C2-C3-C4-C5 117°; C4-C5-P6-H14 58° | 0.024

## C=C(C)/C=C(\O)CCCO

1: C1-C2-C4-C5 -45°; C4-C5-O6-H17 -2°; C4-C5-C7-C8 -101°; C5-C7-C8-C9 -52°; C7-C8-C9-O10 -54° | 0.000
2: C1-C2-C4-C5 -44°; C4-C5-O6-H17 -4°; C4-C5-C7-C8 -119°; C5-C7-C8-C9 50°; C7-C8-C9-O10 55° | 0.021
3: C1-C2-C4-C5 -179°; C4-C5-O6-H17 -171°; C4-C5-C7-C8 102°; C5-C7-C8-C9 50°; C7-C8-C9-O10 48°; hydrogen bond O6-H···O10 1.91 Å | 0.021
4: C1-C2-C4-C5 44°; C4-C5-O6-H17 1°; C4-C5-C7-C8 -117°; C5-C7-C8-C9 50°; C7-C8-C9-O10 56° | 0.024
5: C1-C2-C4-C5 -180°; C4-C5-O6-H17 169°; C4-C5-C7-C8 -116°; C5-C7-C8-C9 -91°; C7-C8-C9-O10 63°; hydrogen bond O6-H···O10 1.80 Å | 0.037

## CC(=O)NCc1cccc(Cl)n1

1: C1-C2-N4-C5 180°; C2-N4-C5-C6 -179°; N4-C5-C6-C7 180° | 0.000
2: C1-C2-N4-C5 179°; C2-N4-C5-C6 -177°; N4-C5-C6-C7 177° | 0.001
3: C1-C2-N4-C5 173°; C2-N4-C5-C6 -81°; N4-C5-C6-C7 95° | 0.010
4: C1-C2-N4-C5 -176°; C2-N4-C5-C6 81°; N4-C5-C6-C7 -99° | 0.010
5: C1-C2-N4-C5 171°; C2-N4-C5-C6 -79°; N4-C5-C6-C7 109° | 0.012

## C=C[C@@H](C#N)C[C@@H](C=C)[S@@](C)=O

1: C1-C2-C3-C4 125°; C2-C3-C6-C7 -176°; C3-C6-C7-C8 177°; C6-C7-C8-C9 -118°; C6-C7-S10-C11 -178° | 0.000
2: C1-C2-C3-C4 121°; C2-C3-C6-C7 64°; C3-C6-C7-C8 65°; C6-C7-C8-C9 -122°; C6-C7-S10-C11 178° | 0.022
3: C1-C2-C3-C4 -5°; C2-C3-C6-C7 179°; C3-C6-C7-C8 175°; C6-C7-C8-C9 43°; C6-C7-S10-C11 -172° | 0.025
4: C1-C2-C3-C4 -128°; C2-C3-C6-C7 -177°; C3-C6-C7-C8 178°; C6-C7-C8-C9 -118°; C6-C7-S10-C11 -178° | 0.032
5: C1-C2-C3-C4 122°; C2-C3-C6-C7 67°; C3-C6-C7-C8 75°; C6-C7-C8-C9 -140°; C6-C7-S10-C11 -66° | 0.043